# Bonds broken and formed, calculated (isolated molecules, 298.15 K, bond dissociation enthalpies in kcal/mol, from a machine-learned potential, ±0.5 kcal/mol)

COC(C)CCS + methane, C -> dimethyl ether, COC + CCCCS; broken O-C in COC(C)CCS 86.9, C-H in methane, C 104.7; formed O-C in dimethyl ether, COC 83.5, C-H in CCCCS 98.7; ΔH 191.6 - 182.2 = 9.4 kcal/mol

O=C1CC(Cl)CO1 + methane, C -> CC1OC(=O)CC1Cl + hydrogen, [H][H]; broken C-H in O=C1CC(Cl)CO1 95.3, C-H in methane, C 104.7; formed C-C in CC1OC(=O)CC1Cl 88.6, H-H in hydrogen, [H][H] 104.1; ΔH 200.0 - 192.7 = 7.3 kcal/mol

C=CC=CC=N + hydrogen fluoride, F -> N=CC=CF + ethylene, C=C; broken C-C in C=CC=CC=N 117.4, F-H in hydrogen fluoride, F 136.3; formed C-F in N=CC=CF 124.0, C-H in ethylene, C=C 110.5; ΔH 253.7 - 234.5 = 19.2 kcal/mol

NCSC(=O)CBr + methane, C -> ethylamine, CCN + O=C(S)CBr; broken C-S in NCSC(=O)CBr 71.4, C-H in methane, C 104.7; formed C-C in ethylamine, CCN 82.5, S-H in O=C(S)CBr 86.9; ΔH 176.1 - 169.4 = 6.7 kcal/mol

O=CCC=NCC=O + chlorine, ClCl -> O=CCC=NC(Cl)C=O + hydrogen chloride, Cl; broken C-H in O=CCC=NCC=O 83.1, Cl-Cl in chlorine, ClCl 57.8; formed C-Cl in O=CCC=NC(Cl)C=O 65.6, H-Cl in hydrogen chloride, Cl 103.0; ΔH 140.9 - 168.6 = -27.7 kcal/mol